Computed bond strengths (isolated molecules, 298.15 K, some bonds left out, ±0.5 kcal/mol)

**CCOC1CC1SC**

| bond | radicals formed | bond dissociation enthalpy (kcal/mol) |
| --- | --- | --- |
| C-S | CCOC1CC1[S] + [CH3] | 69.4 |
| C-S | CCOC1[CH]C1 + C[S] | 82.9 |
| C-C | [CH3] + [CH2]OC1CC1SC | 88.3 |
| C-H | [CH2]SC1CC1OCC + [H] | 94.4 |
| C-O | CC[O] + CSC1[CH]C1 | 94.7 |
| C-H | C[CH]OC1CC1SC + [H] | 95.7 |
| C-H | CCOC1C[C]1SC + [H] | 100.1 |
| C-H | [CH2]COC1CC1SC + [H] | 102.6 |
| C-H | CCO[C]1CC1SC + [H] | 103.3 |
| C-H | CCOC1[CH]C1SC + [H] | 109.1 |

**C=CCN=CCO**

| bond | radicals formed | bond dissociation enthalpy (kcal/mol) |
| --- | --- | --- |
| C-N | [CH2]C=C + [N]=CCO | 63.5 |
| C-H | C=C[CH]N=CCO + [H] | 76.7 |
| C-H | C=CCN=C[CH]O + [H] | 79.1 |
| C-O | [CH2]C=NCC=C + [OH] | 85.1 |
| C-C | [CH]=NCC=C + [CH2]O | 89.2 |
| C-C | [CH]=C + [CH2]N=CCO | 89.3 |
| C-H | C=CCN=[C]CO + [H] | 99.0 |
| O-H | C=CCN=CC[O] + [H] | 108.6 |
| C-H | C=[C]CN=CCO + [H] | 109.0 |
| C-H | [CH]=CCN=CCO + [H] | 111.3 |

**O=CCC(=O)c1cccc(F)c1**

| bond | radicals formed | bond dissociation enthalpy (kcal/mol) |
| --- | --- | --- |
| C-C | [CH2]C=O + O=[C]c1cccc(F)c1 | 75.9 |
| C-C | [CH]=O + [CH2]C(=O)c1cccc(F)c1 | 76.3 |
| C-H | O=[C]CC(=O)c1cccc(F)c1 + [H] | 89.8 |
| C-H | O=C[CH]C(=O)c1cccc(F)c1 + [H] | 90.3 |
| C-C | O=[C]CC=O + Fc1c[c]ccc1 | 98.4 |
| C-H | O=CCC(=O)c1[c]ccc(F)c1 + [H] | 113.3 |
| C-H | O=CCC(=O)c1c[c]cc(F)c1 + [H] | 113.5 |
| C-H | O=CCC(=O)c1[c]c(F)ccc1 + [H] | 115.1 |
| C-H | O=CCC(=O)c1cc[c]c(F)c1 + [H] | 115.4 |
| C-F | O=CCC(=O)c1c[c]ccc1 + [F] | 126.1 |

**COc1cc(C#N)nc(C(=O)O)n1**

| bond | radicals formed | bond dissociation enthalpy (kcal/mol) |
| --- | --- | --- |
| C-O | [CH3] + N#Cc1cc([O])nc(C(=O)O)n1 | 86.4 |
| C-C | COc1cc(C#N)n[c]n1 + O=[C]O | 99.0 |
| C-H | [CH2]Oc1cc(C#N)nc(C(=O)O)n1 + [H] | 100.1 |
| C-O | C[O] + N#Cc1c[c]nc(C(=O)O)n1 | 109.8 |
| C-O | COc1cc(C#N)nc([C]=O)n1 + [OH] | 110.3 |
| O-H | COc1cc(C#N)nc(C([O])=O)n1 + [H] | 111.4 |
| C-H | COc1[c]c(C#N)nc(C(=O)O)n1 + [H] | 117.9 |
| C-C | COc1c[c]nc(C(=O)O)n1 + [C]#N | 125.0 |

**NCCCCOP(=O)(O)O**

| bond | radicals formed | bond dissociation enthalpy (kcal/mol) |
| --- | --- | --- |
| C-C | [CH2]N + [CH2]CCOP(=O)(O)O | 89.0 |
| C-N | [NH2] + [CH2]CCCOP(=O)(O)O | 92.1 |
| C-H | N[CH]CCCOP(=O)(O)O + [H] | 94.7 |
| C-H | NCC[CH]COP(=O)(O)O + [H] | 95.6 |
| C-C | [CH2]CN + [CH2]COP(=O)(O)O | 97.4 |
| C-C | [CH2]CCN + [CH2]OP(=O)(O)O | 97.5 |
| C-H | NC[CH]CCOP(=O)(O)O + [H] | 97.9 |
| C-H | NCCC[CH]OP(=O)(O)O + [H] | 98.4 |
| C-O | [CH2]CCCN + [O]P(=O)(O)O | 100.8 |
| N-H | [NH]CCCCOP(=O)(O)O + [H] | 101.6 |
| O-H | NCCCCOP([O])(=O)O + [H] | 114.8 |
| O-P | NCCCC[O] + O=[P](O)O | 119.6 |
| O-P | NCCCCO[P](=O)O + [OH] | 123.6 |

**CC(c1csc(NC(=O)c2cocn2)n1)c1cnn(CC=O)n1**

| bond | radicals formed | bond dissociation enthalpy (kcal/mol) |
| --- | --- | --- |
| C-C | [CH3] + O=CCn1ncc([CH]c2csc(NC(=O)c3cocn3)n2)n1 | 70.3 |
| C-C | [CH2]n1ncc(C(C)c2csc(NC(=O)c3cocn3)n2)n1 + [CH]=O | 74.7 |
| C-H | C[C](c1csc(NC(=O)c2cocn2)n1)c1cnn(CC=O)n1 + [H] | 79.5 |
| C-H | CC(c1csc(NC(=O)c2cocn2)n1)c1cnn([CH]C=O)n1 + [H] | 84.6 |
| C-N | CC(c1csc([NH])n1)c1cnn(CC=O)n1 + O=[C]c1cocn1 | 86.3 |
| C-N | CC(C1=N[N]N=C1)c1csc(NC(=O)c2cocn2)n1 + [CH2]C=O | 86.5 |
| C-H | CC(c1csc(NC(=O)c2cocn2)n1)c1cnn(C[C]=O)n1 + [H] | 90.5 |
| C-C | C[CH]c1cnn(CC=O)n1 + O=C(Nc1n[c]cs1)c1cocn1 | 96.3 |
| C-C | C[CH]c1csc(NC(=O)c2cocn2)n1 + O=CCn1n[c]cn1 | 99.0 |
| N-H | CC(c1csc([N]C(=O)c2cocn2)n1)c1cnn(CC=O)n1 + [H] | 99.3 |
| C-H | [CH2]C(c1csc(NC(=O)c2cocn2)n1)c1cnn(CC=O)n1 + [H] | 102.9 |
| C-C | CC(c1csc(N[C]=O)n1)c1cnn(CC=O)n1 + [c]1cocn1 | 113.3 |
| C-N | CC(c1cs[c]n1)c1cnn(CC=O)n1 + [NH]C(=O)c1cocn1 | 117.1 |
| C-H | CC(c1[c]sc(NC(=O)c2cocn2)n1)c1cnn(CC=O)n1 + [H] | 118.7 |
| C-H | CC(c1csc(NC(=O)c2co[c]n2)n1)c1cnn(CC=O)n1 + [H] | 119.9 |
| C-H | CC(c1[c]nn(CC=O)n1)c1csc(NC(=O)c2cocn2)n1 + [H] | 120.3 |
| C-H | CC(c1csc(NC(=O)c2[c]ocn2)n1)c1cnn(CC=O)n1 + [H] | 123.3 |